**Reaction enthalpies from bond strengths (computed, gas phase, 298.15 K, bond dissociation enthalpies in kcal/mol, ±0.5 kcal/mol)**

CN=CCCC(C)=O + water, O -> methanol, CO + CN=CCCC=O; broken C-C in CN=CCCC(C)=O 85.7, O-H in water, O 118.6; formed C-O in methanol, CO 91.8, C-H in CN=CCCC=O 88.0; ΔH 204.3 - 179.8 = 24.5 kcal/mol

CN=CCCN + chlorine, ClCl -> CN=CC(Cl)CN + hydrogen chloride, Cl; broken C-H in CN=CCCN 89.2, Cl-Cl in chlorine, ClCl 57.8; formed C-Cl in CN=CC(Cl)CN 73.8, H-Cl in hydrogen chloride, Cl 103.0; ΔH 147.0 - 176.8 = -29.8 kcal/mol

CN=CCNC(C)=O + chlorine, ClCl -> CC(=O)NCCl + CN=CCl; broken C-C in CN=CCNC(C)=O 85.5, Cl-Cl in chlorine, ClCl 57.8; formed C-Cl in CC(=O)NCCl 77.1, C-Cl in CN=CCl 86.6; ΔH 143.3 - 163.7 = -20.4 kcal/mol

CN=CCOC(C)=O + water, O -> methanol, CO + CN=CCOC=O; broken C-C in CN=CCOC(C)=O 94.8, O-H in water, O 118.6; formed C-O in methanol, CO 91.8, C-H in CN=CCOC=O 99.4; ΔH 213.4 - 191.2 = 22.2 kcal/mol

CN=CCOC(F)(F)F + methane, C -> CCOC(F)(F)F + C=NC; broken C-C in CN=CCOC(F)(F)F 88.8, C-H in methane, C 104.7; formed C-C in CCOC(F)(F)F 92.0, C-H in C=NC 96.9; ΔH 193.5 - 188.9 = 4.6 kcal/mol

CN=CCS + water, O -> OCS + C=NC; broken C-C in CN=CCS 83.9, O-H in water, O 118.6; formed C-O in OCS 89.1, C-H in C=NC 96.9; ΔH 202.5 - 186.0 = 16.5 kcal/mol